## Isomers (calculated, isolated molecules, 298.15 K, machine-learned potential, ±0.009 eV)

### C9H16O2S

isomer	enthalpy above the lowest of these (eV)
C[S@](=O)CC(=O)/C=C/C(C)(C)C	0.000
C[S@](=O)CC(=O)/C=C\C(C)(C)C	0.283

### C5H5N3O3

isomer	enthalpy above the lowest of these (eV)
CC(=O)c1nonc1/C=N/O	0.000
CC(=O)c1nonc1/C=N\O	0.040

### C12H14O3S

isomer	enthalpy above the lowest of these (eV)
C=C[C@H](O/C=C/S(C)(=O)=O)c1ccccc1	0.000
C=C[C@H](O/C=C\S(C)(=O)=O)c1ccccc1	0.101

### C7H12O3

isomer	enthalpy above the lowest of these (eV)
CO/C=C/C(=O)CCOC	0.000
CO/C=C\C(=O)CCOC	0.169